Bond lengths and angles (computed, isolated molecules, atoms numbered as in the SMILES, hydrogens last)

CC(=O)C=C=Cc1ccc(C#N)cc1:

| bond | length (Å) |
| --- | --- |
| C1-C2 | 1.505 |
| C2=O3 | 1.212 |
| C2-C4 | 1.491 |
| C4=C5 | 1.311 |
| C5=C6 | 1.312 |
| C6-C7 | 1.469 |
| C7:C8 | 1.399 |
| C8:C9 | 1.383 |
| C9:C10 | 1.399 |
| C10-C11 | 1.434 |
| C11#N12 | 1.158 |
| C10:C13 | 1.394 |
| C13:C14 | 1.387 |
| C14:C7 | 1.396 |
| C1-H15 | 1.089 |
| C1-H16 | 1.085 |
| C1-H17 | 1.090 |
| C4-H18 | 1.083 |
| C6-H19 | 1.084 |
| C8-H20 | 1.082 |
| C9-H21 | 1.080 |
| C13-H22 | 1.080 |
| C14-H23 | 1.081 |

| angle | value (degrees) |
| --- | --- |
| C1-C2-O3 | 122.6 |
| C1-C2-C4 | 118.0 |
| O3-C2-C4 | 119.4 |
| C2-C4-C5 | 122.9 |
| C4-C5-C6 | 178.1 |
| C5-C6-C7 | 124.6 |
| C6-C7-C8 | 121.8 |
| C6-C7-C14 | 119.2 |
| C8-C7-C14 | 119.0 |
| C7-C8-C9 | 120.6 |
| C8-C9-C10 | 119.9 |
| C9-C10-C11 | 119.9 |
| C9-C10-C13 | 120.1 |
| C11-C10-C13 | 120.0 |

CC(=O)C=C=Cc1ccco1:

| bond | length (Å) |
| --- | --- |
| C1-C2 | 1.505 |
| C2=O3 | 1.213 |
| C2-C4 | 1.489 |
| C4=C5 | 1.310 |
| C5=C6 | 1.313 |
| C6-C7 | 1.446 |
| C7:C8 | 1.362 |
| C8:C9 | 1.429 |
| C9:C10 | 1.355 |
| C10:O11 | 1.360 |
| O11:C7 | 1.360 |
| C1-H12 | 1.089 |
| C1-H13 | 1.090 |
| C1-H14 | 1.085 |
| C4-H15 | 1.083 |
| C6-H16 | 1.083 |
| C8-H17 | 1.075 |
| C9-H18 | 1.075 |
| C10-H19 | 1.074 |

| angle | value (degrees) |
| --- | --- |
| C1-C2-O3 | 122.5 |
| C1-C2-C4 | 118.0 |
| O3-C2-C4 | 119.6 |
| C2-C4-C5 | 122.8 |
| C4-C5-C6 | 178.2 |
| C5-C6-C7 | 124.6 |
| C6-C7-C8 | 131.6 |
| C6-C7-O11 | 118.2 |
| C8-C7-O11 | 110.2 |
| C7-C8-C9 | 106.2 |
| C8-C9-C10 | 106.0 |
| C9-C10-O11 | 110.8 |
| C10-O11-C7 | 106.8 |

CC(=O)C=C=Cc1cccs1:

| bond | length (Å) |
| --- | --- |
| C1-C2 | 1.505 |
| C2=O3 | 1.213 |
| C2-C4 | 1.490 |
| C4=C5 | 1.311 |
| C5=C6 | 1.312 |
| C6-C7 | 1.456 |
| C7:C8 | 1.372 |
| C8:C9 | 1.420 |
| C9:C10 | 1.365 |
| C10:S11 | 1.713 |
| S11:C7 | 1.723 |
| C1-H12 | 1.085 |
| C1-H13 | 1.090 |
| C1-H14 | 1.090 |
| C4-H15 | 1.083 |
| C6-H16 | 1.084 |
| C8-H17 | 1.080 |
| C9-H18 | 1.079 |
| C10-H19 | 1.077 |

| angle | value (degrees) |
| --- | --- |
| C1-C2-O3 | 122.5 |
| C1-C2-C4 | 118.0 |
| O3-C2-C4 | 119.5 |
| C2-C4-C5 | 122.7 |
| C4-C5-C6 | 177.4 |
| C5-C6-C7 | 124.7 |
| C6-C7-C8 | 126.7 |
| C6-C7-S11 | 122.3 |
| C8-C7-S11 | 111.0 |
| C7-C8-C9 | 112.8 |
| C8-C9-C10 | 112.3 |
| C9-C10-S11 | 111.9 |
| C10-S11-C7 | 91.9 |

CC(=O)CC=C=CC#N:

| bond | length (Å) |
| --- | --- |
| C1-C2 | 1.505 |
| C2=O3 | 1.209 |
| C2-C4 | 1.520 |
| C4-C5 | 1.499 |
| C5=C6 | 1.302 |
| C6=C7 | 1.315 |
| C7-C8 | 1.432 |
| C8#N9 | 1.158 |
| C1-H10 | 1.085 |
| C1-H11 | 1.091 |
| C1-H12 | 1.090 |
| C4-H13 | 1.095 |
| C4-H14 | 1.090 |
| C5-H15 | 1.083 |
| C7-H16 | 1.081 |

| angle | value (degrees) |
| --- | --- |
| C1-C2-O3 | 122.6 |
| C1-C2-C4 | 115.8 |
| O3-C2-C4 | 121.7 |
| C2-C4-C5 | 112.5 |
| C4-C5-C6 | 123.3 |
| C5-C6-C7 | 179.3 |
| C6-C7-C8 | 121.6 |
| C7-C8-N9 | 178.6 |

CC(=O)CC=C=CCC#N:

| bond | length (Å) |
| --- | --- |
| C1-C2 | 1.506 |
| C2=O3 | 1.209 |
| C2-C4 | 1.519 |
| C4-C5 | 1.499 |
| C5=C6 | 1.307 |
| C6=C7 | 1.307 |
| C7-C8 | 1.510 |
| C8-C9 | 1.465 |
| C9#N10 | 1.156 |
| C1-H11 | 1.090 |
| C1-H12 | 1.091 |
| C1-H13 | 1.085 |
| C4-H14 | 1.095 |
| C4-H15 | 1.091 |
| C5-H16 | 1.083 |
| C7-H17 | 1.083 |
| C8-H18 | 1.091 |
| C8-H19 | 1.088 |

| angle | value (degrees) |
| --- | --- |
| C1-C2-O3 | 122.4 |
| C1-C2-C4 | 115.8 |
| O3-C2-C4 | 121.8 |
| C2-C4-C5 | 112.8 |
| C4-C5-C6 | 123.1 |
| C5-C6-C7 | 178.8 |
| C6-C7-C8 | 122.5 |
| C7-C8-C9 | 111.5 |
| C8-C9-N10 | 178.9 |

CC(=O)CC=C=CCC(=O)O:

| bond | length (Å) |
| --- | --- |
| C1-C2 | 1.501 |
| C2=O3 | 1.213 |
| C2-C4 | 1.522 |
| C4-C5 | 1.500 |
| C5=C6 | 1.308 |
| C6=C7 | 1.308 |
| C7-C8 | 1.520 |
| C8-C9 | 1.507 |
| C9=O10 | 1.207 |
| C9-O11 | 1.338 |
| C1-H12 | 1.085 |
| C1-H13 | 1.089 |
| C1-H14 | 1.092 |
| C4-H15 | 1.090 |
| C4-H16 | 1.094 |
| C5-H17 | 1.082 |
| C7-H18 | 1.082 |
| C8-H19 | 1.089 |
| C8-H20 | 1.088 |
| O11-H21 | 0.970 |

| angle | value (degrees) |
| --- | --- |
| C1-C2-O3 | 122.2 |
| C1-C2-C4 | 115.9 |
| O3-C2-C4 | 121.9 |
| C2-C4-C5 | 111.2 |
| C4-C5-C6 | 121.5 |
| C5-C6-C7 | 167.6 |
| C6-C7-C8 | 120.1 |
| C7-C8-C9 | 108.1 |
| C8-C9-O10 | 124.1 |
| C8-C9-O11 | 112.4 |
| O10-C9-O11 | 123.4 |